# Conformers, computed (gas phase, atoms numbered as in the SMILES, hydrogens last, ±0.004 eV)

## COC(=O)[C@]1(Br)C[C@H](S(C)(=O)=O)C[C@@H]2N[C@]2(C)CS1

| conformer | shape | ΔE (eV) |
| --- | --- | --- |
| 1 | C1-O2-C3-O4 -3°; O2-C3-C5-Br6 174°; C7-C8-S9-C10 66° | 0.000 |
| 2 | C1-O2-C3-O4 2°; O2-C3-C5-Br6 -30°; C7-C8-S9-C10 -66° | 0.013 |
| 3 | C1-O2-C3-O4 -2°; O2-C3-C5-Br6 -72°; C7-C8-S9-C10 69° | 0.080 |
| 4 | C1-O2-C3-O4 2°; O2-C3-C5-Br6 58°; C7-C8-S9-C10 -66° | 0.094 |
| 5 | C1-O2-C3-O4 -2°; O2-C3-C5-Br6 -67°; C7-C8-S9-C10 -57° | 0.107 |

## COC(=O)[C@]1(Br)C[C@@H](S(C)(=O)=O)C[C@H]2N[C@@]2(C)CS1

| conformer | shape | ΔE (eV) |
| --- | --- | --- |
| 1 | C1-O2-C3-O4 0°; O2-C3-C5-Br6 -70°; C7-C8-S9-C10 -65° | 0.000 |
| 2 | C1-O2-C3-O4 -1°; O2-C3-C5-Br6 -73°; C7-C8-S9-C10 -66° | 0.086 |
| 3 | C1-O2-C3-O4 -1°; O2-C3-C5-Br6 -59°; C7-C8-S9-C10 -62° | 0.105 |
| 4 | C1-O2-C3-O4 -3°; O2-C3-C5-Br6 -77°; C7-C8-S9-C10 62° | 0.110 |
| 5 | C1-O2-C3-O4 1°; O2-C3-C5-Br6 68°; C7-C8-S9-C10 65° | 0.119 |

## N[C@]12N[C@H](C(F)(F)F)N[C@]1(S)O[C@H](CO)N2

| conformer | shape | ΔE (eV) |
| --- | --- | --- |
| 1 | H17-N1-C2-N3 61°; N3-C4-C5-F6 178°; N9-C10-S11-H22 -97°; O12-C13-C14-O15 -82°; C13-C14-O15-H26 -57°; hydrogen bond N1-H···O15 2.03 Å | 0.000 |
| 2 | H17-N1-C2-N3 44°; N3-C4-C5-F6 -61°; N9-C10-S11-H22 -101°; O12-C13-C14-O15 -61°; C13-C14-O15-H26 1°; hydrogen bond O15-H···N1 1.88 Å | 0.050 |
| 3 | H17-N1-C2-N3 -29°; N3-C4-C5-F6 59°; N9-C10-S11-H22 148°; O12-C13-C14-O15 -57°; C13-C14-O15-H26 65°; hydrogen bond N1-H···O15 2.13 Å | 0.088 |
| 4 | H17-N1-C2-N3 168°; N3-C4-C5-F6 180°; N9-C10-S11-H22 123°; O12-C13-C14-O15 62°; C13-C14-O15-H26 -54° | 0.122 |
| 5 | H17-N1-C2-N3 169°; N3-C4-C5-F6 180°; N9-C10-S11-H22 130°; O12-C13-C14-O15 -180°; C13-C14-O15-H26 -176° | 0.171 |

## N[C@]12N[C@H](C(F)(F)F)N[C@]1(S)O[C@@H](CO)N2

| conformer | shape | ΔE (eV) |
| --- | --- | --- |
| 1 | H17-N1-C2-N3 42°; N3-C4-C5-F6 178°; N9-C10-S11-H22 -92°; O12-C13-C14-O15 82°; C13-C14-O15-H26 -52° | 0.000 |
| 2 | H17-N1-C2-N3 61°; N3-C4-C5-F6 -58°; N9-C10-S11-H22 -165°; O12-C13-C14-O15 74°; C13-C14-O15-H26 -179° | 0.022 |
| 3 | H17-N1-C2-N3 -66°; N3-C4-C5-F6 -57°; N9-C10-S11-H22 -84°; O12-C13-C14-O15 81°; C13-C14-O15-H26 -54°; hydrogen bond N16-H···O15 2.29 Å | 0.080 |
| 4 | H17-N1-C2-N3 -64°; N3-C4-C5-F6 -58°; N9-C10-S11-H22 -128°; O12-C13-C14-O15 -56°; C13-C14-O15-H26 51° | 0.107 |

## N[C@]12N[C@H](C(F)(F)F)N[C@@]1(S)O[C@H](CO)N2

| conformer | shape | ΔE (eV) |
| --- | --- | --- |
| 1 | H17-N1-C2-N3 -37°; N3-C4-C5-F6 175°; N9-C10-S11-H22 79°; O12-C13-C14-O15 -67°; C13-C14-O15-H26 57°; hydrogen bond N16-H···O15 2.27 Å | 0.000 |
| 2 | H17-N1-C2-N3 160°; N3-C4-C5-F6 70°; N9-C10-S11-H22 -53°; O12-C13-C14-O15 -179°; C13-C14-O15-H26 50° | 0.025 |
| 3 | H17-N1-C2-N3 -57°; N3-C4-C5-F6 -58°; N9-C10-S11-H22 -62°; O12-C13-C14-O15 -72°; C13-C14-O15-H26 174°; hydrogen bond N16-H···O15 2.20 Å | 0.076 |
| 4 | H17-N1-C2-N3 -73°; N3-C4-C5-F6 68°; N9-C10-S11-H22 -46°; O12-C13-C14-O15 57°; C13-C14-O15-H26 -56° | 0.102 |
| 5 | H17-N1-C2-N3 -66°; N3-C4-C5-F6 70°; N9-C10-S11-H22 39°; O12-C13-C14-O15 179°; C13-C14-O15-H26 56° | 0.113 |

## N[C@]12N[C@H](C(F)(F)F)N[C@@]1(S)O[C@@H](CO)N2

| conformer | shape | ΔE (eV) |
| --- | --- | --- |
| 1 | H17-N1-C2-N3 -177°; N3-C4-C5-F6 -61°; N9-C10-S11-H22 -62°; O12-C13-C14-O15 57°; C13-C14-O15-H26 -54°; hydrogen bond N3-H···O15 2.29 Å; hydrogen bond O15-H···N9 2.17 Å | 0.000 |
| 2 | H17-N1-C2-N3 164°; N3-C4-C5-F6 70°; N9-C10-S11-H22 -57°; O12-C13-C14-O15 -60°; C13-C14-O15-H26 55° | 0.029 |
| 3 | H17-N1-C2-N3 163°; N3-C4-C5-F6 -50°; N9-C10-S11-H22 -57°; O12-C13-C14-O15 -174°; C13-C14-O15-H26 -51° | 0.067 |
| 4 | H17-N1-C2-N3 -56°; N3-C4-C5-F6 63°; N9-C10-S11-H22 68°; O12-C13-C14-O15 63°; C13-C14-O15-H26 174°; hydrogen bond N3-H···O15 2.05 Å | 0.099 |
| 5 | H17-N1-C2-N3 176°; N3-C4-C5-F6 -62°; N9-C10-S11-H22 62°; O12-C13-C14-O15 62°; C13-C14-O15-H26 49°; hydrogen bond O15-H···N3 2.03 Å | 0.128 |